Calculated bonds broken and formed (gas phase, 298.15 K, bond dissociation enthalpies in kJ/mol, from a machine-learned potential, ±2 kJ/mol):

O=[N+]([O-])c1ccc(F)cc1 + OO → O + O=[N+]([O-])c1ccc(F)cc1O: ΔH -296.4 kJ/mol
  broken: H-C in O=[N+]([O-])c1ccc(F)cc1 485.0, O-O in OO 209.5
  formed: H-O in O 496.4, C-O in O=[N+]([O-])c1ccc(F)cc1O 494.5

C=Cc1cncc(F)c1 + S → Fc1cncc(S)c1 + C=C: ΔH 39.1 kJ/mol
  broken: C-C in C=Cc1cncc(F)c1 486.9, S-H in S 380.5
  formed: C-S in Fc1cncc(S)c1 366.2, C-H in C=C 462.1